# Proton affinities, calculated (isolated molecules, 298.15 K, machine-learned potential, ±2 kJ/mol)

## C=NC(=O)CS(C)=O

ion formed	atom	proton affinity (kJ/mol)
C=NC(=O)CS(C)=[OH+]	O	899
C=[NH+]C(=O)CS(C)=O	N	898

## C=NC(=O)CSC

ion formed	atom	proton affinity (kJ/mol)
C=[NH+]C(=O)CSC	N	860
C=NC(=[OH+])CSC	O	849
C=NC(=O)C[SH+]C	S	838

## C=NC(=O)C[N+](=O)[O-]

ion formed	atom	proton affinity (kJ/mol)
C=[NH+]C(=O)C[N+](=O)[O-]	N	831
C=NC(=[OH+])C[N+](=O)[O-]	O	794

## C=NC(=O)C[Si](C)(C)C

ion formed	atom	proton affinity (kJ/mol)
C=[NH+]C(=O)C[Si](C)(C)C	N	897
C=NC(=[OH+])C[Si](C)(C)C	O	877

## C=NC(=O)Cc1ccc(C(F)(F)F)cc1

ion formed	atom	proton affinity (kJ/mol)
C=[NH+]C(=O)Cc1ccc(C(F)(F)F)cc1	N	869
C=NC(=[OH+])Cc1ccc(C(F)(F)F)cc1	O	838

## C=NC(=O)Cc1ccc(C)cc1

ion formed	atom	proton affinity (kJ/mol)
C=[NH+]C(=O)Cc1ccc(C)cc1	N	895
C=NC(=[OH+])Cc1ccc(C)cc1	O	865